Deprotonation enthalpies, calculated (gas phase, 298.15 K, from a machine-learned potential, ±0.02 eV):

CC(C)c1ccc(F)[nH]1

ion formed: atom; deprotonation enthalpy (eV)
CC(C)c1ccc(F)[n-]1: N; 15.022

C[Si](C)(C)C(=NO)c1cocn1

C[Si](C)(C)C(=N[O-])c1cocn1: O; 15.065

CCCC(C)(C)C1CC(C)NCO1

CCCC(C)(C)C1CC(C)[N-]CO1: N; 16.484

C=CC1CCN(O)CC1

C=CC1CCN([O-])CC1: O; 16.198

CNc1cnncc1O

CNc1cnncc1[O-]: O; 14.409
C[N-]c1cnncc1O: N; 14.820

C[Si](C)(C)C(Oc1nn[nH]n1)Oc1ncc(CCCO)o1

C[Si](C)(C)C(Oc1nn[n-]n1)Oc1ncc(CCCO)o1: N; 13.799
C[Si](C)(C)C(Oc1nn[nH]n1)Oc1ncc(CCC[O-])o1: O; 15.614

Nc1ccc(NC(=O)COC(=O)C2SCNC2NCCCO)cn1

Nc1ccc([N-]C(=O)COC(=O)C2SCNC2NCCCO)cn1: N; 14.735
Nc1ccc(NC(=O)COC(=O)C2SCNC2NCCC[O-])cn1: O; 15.006
Nc1ccc(NC(=O)COC(=O)C2SCNC2[N-]CCCO)cn1: N; 15.007
Nc1ccc(NC(=O)COC(=O)[C-]2SCNC2NCCCO)cn1: C; 15.087
[NH-]c1ccc(NC(=O)COC(=O)C2SCNC2NCCCO)cn1: N; 15.161
Nc1ccc(NC(=O)[CH-]OC(=O)C2SCNC2NCCCO)cn1: C; 15.386